## Computed conformers of CN(NC(C)(C)C)[C@@H]1CNO[C@@H]1F (isolated molecules, atoms numbered as in the SMILES, hydrogens last, ±0.1 kcal/mol)

{"conformer": "1", "shape": "C1-N2-N3-C4 94°; N2-N3-C4-C5 -53°; C1-N2-C8-C9 -179°", "relative_energy_kcal_per_mol": 0.00}
{"conformer": "2", "shape": "C1-N2-N3-C4 98°; N2-N3-C4-C5 -53°; C1-N2-C8-C9 -62°", "relative_energy_kcal_per_mol": 2.46}
{"conformer": "3", "shape": "C1-N2-N3-C4 -101°; N2-N3-C4-C5 54°; C1-N2-C8-C9 173°", "relative_energy_kcal_per_mol": 2.78}